Proton affinities of CC(=O)CCCC(F)(F)F, computed (isolated molecules, 298.15 K, machine-learned potential, ±2 kJ/mol)

ion formed,atom,proton affinity (kJ/mol)
CC(=[OH+])CCCC(F)(F)F,O,821